# Tautomeric equilibria, computed (isolated molecules, 298.15 K, ±1.4 kJ/mol)

tautomer A,tautomer B,ΔH (A to B) (kJ/mol),ΔG (A to B) (kJ/mol)
COCC(=O)OC,COC=C(O)OC,104.5,105.5